**Geometry, computed (gas phase, Å, at the energy minimum)**

21
C6H8BNO5
H 1.409 1.028 -0.701
C 0.316 -1.934 -0.845
O 0.918 -2.967 -0.976
H -2.027 -0.644 0.133
C 0.017 -1.175 0.442
O -1.202 0.881 -2.185
O -1.483 1.091 2.169
H 0.040 -1.337 -2.853
C 1.332 -0.539 0.869
H -0.321 -1.860 1.215
O -1.192 2.418 0.235
C -0.849 -0.024 -1.462
H 2.004 -1.204 1.396
C -1.051 -0.154 0.029
C 1.924 0.587 0.144
N -0.167 -1.150 -1.885
H 2.997 0.720 0.162
O 1.269 0.779 1.403
H -1.584 1.949 2.587
H -1.166 2.327 -0.725
B -1.185 1.207 0.848

Structure: O=C1NC(=O)[C@H](B(O)O)[C@@H]1[C@H]1CO1

21
C6H8BNO5
H -1.703 2.508 -1.296
C 1.739 -0.557 1.022
H -1.888 1.471 -2.804
O -1.777 -1.954 0.389
C 0.235 -0.412 1.034
O 0.110 -2.958 1.260
C -0.836 0.499 -1.135
O 1.569 2.266 -0.985
B -0.515 -1.831 0.856
N 2.270 0.466 0.263
H 1.008 -2.780 1.566
O -2.258 0.479 -0.961
H 3.261 0.581 0.122
O 2.401 -1.410 1.571
C -1.667 1.526 -1.748
H -0.462 -0.305 -1.762
C -0.048 0.792 0.112
H -2.194 -1.147 0.079
C 1.329 1.312 -0.291
H -0.563 1.594 0.641
H -0.009 -0.139 2.067

Structure: O=C1NC(=O)[C@H](B(O)O)[C@@H]1[C@@H]1CO1

20
C7H7F2NO3
F 0.135 0.675 -2.536
H -1.271 -0.820 -0.601
H 1.791 -0.982 -1.519
C -1.127 -0.426 1.472
C -0.474 -0.568 0.101
H 1.202 0.794 -0.165
C -0.331 1.422 -1.500
O -1.647 -1.297 2.116
H 2.073 -2.733 -1.038
O -0.160 2.885 1.066
C 0.111 0.813 -0.192
N -1.016 0.899 1.856
C -0.346 1.701 0.958
H 0.005 2.448 -1.626
O 1.834 -1.370 0.579
C 1.651 -1.769 -0.789
H 0.127 -2.622 0.544
H -1.392 1.248 2.723
F -1.688 1.404 -1.580
C 0.521 -1.702 0.129

Structure: O=C1NC(=O)[C@H](C(F)F)[C@H]1[C@H]1CO1

20
C7H7F2NO3
H -0.137 0.360 1.693
O -0.691 0.194 -2.529
H -2.332 -2.905 -0.564
C 0.248 1.931 0.321
C -0.315 0.504 -1.429
C 1.945 0.428 1.322
H 1.086 -0.911 -0.699
O 0.431 2.963 0.913
C -1.919 -1.923 -0.751
C 0.187 -0.419 -0.324
F 2.797 0.595 0.275
N -0.241 1.804 -0.960
H -2.032 -1.523 -1.748
H 2.193 1.164 2.084
O -2.139 -0.976 0.310
H -0.454 -2.130 0.862
H -0.500 2.597 -1.524
C 0.520 0.527 0.839
F 2.168 -0.816 1.819
C -0.817 -1.463 0.086

Structure: O=C1NC(=O)[C@H](C(F)F)[C@H]1[C@@H]1CO1

27
C10H13NO3
H -0.307 2.139 -0.605
H 0.757 -0.250 -2.187
H -0.659 0.786 1.072
C 0.780 -0.400 -0.065
C -1.337 -0.089 -1.640
O 0.079 -2.373 1.986
H -2.004 -2.781 1.841
H -1.138 1.200 -3.398
H -0.941 -0.815 2.985
C 0.164 0.125 -1.352
C 0.087 0.005 1.238
C -1.198 -2.255 1.347
C -0.061 1.642 -1.544
H -1.625 -0.963 -2.221
C 1.178 0.632 2.098
H -1.174 -2.326 0.267
H 3.197 1.054 1.683
N 2.331 0.668 1.341
C 2.203 0.120 0.076
O 3.077 0.084 -0.751
H 0.721 2.204 -2.048
H 0.865 -1.488 -0.112
C -0.580 -1.109 2.006
O 1.068 1.034 3.228
C -1.344 1.292 -2.333
H -1.926 -0.062 -0.721
H -2.215 1.925 -2.191

Structure: O=C1NC(=O)[C@H](C2CCC2)[C@H]1[C@H]1CO1

24
C8H11NO4
H -0.519 -2.103 1.205
O 2.747 1.163 1.471
H -1.142 0.569 -0.099
H 0.782 1.509 3.187
H 1.003 2.595 -2.264
C -0.529 -0.043 0.564
C -1.077 -2.054 -0.869
H 1.419 -0.923 0.189
H -1.201 -0.592 -2.120
C 1.596 0.818 1.376
O -1.628 0.636 2.641
C -0.645 0.565 1.951
O 0.430 0.549 -2.187
C 0.518 1.870 -1.626
H 2.356 0.735 -1.334
H -0.376 2.208 -1.118
C 1.305 0.770 -1.077
H -0.046 -2.191 -1.212
C 0.958 0.068 0.213
N 0.608 1.043 2.310
H -2.119 -1.427 0.902
O -1.803 -1.269 -1.792
H -1.543 -3.037 -0.845
C -1.095 -1.459 0.533

Structure: O=C1NC(=O)[C@H](CCO)[C@H]1[C@@H]1CO1